# Electron affinities of radicals (calculated, isolated molecules, 298.15 K, from a machine-learned potential, ±0.5 kcal/mol)

radical	anion	electron affinity (kcal/mol)
CSC1[CH]C(=O)N(N(C)C)C1	CSC1[CH-]C(=O)N(N(C)C)C1	46.7
CSC1[CH]C(=O)N(NC(C)=O)C1	CSC1[CH-]C(=O)N(NC(C)=O)C1	55.4
CSC1CC(=O)N([N]C(C)=O)C1	CSC1CC(=O)N([N-]C(C)=O)C1	65.0
[CH2]C(=O)NN1CC(SC)CC1=O	[CH2-]C(=O)NN1CC(SC)CC1=O	51.4
CSC1[CH]C(=O)N(O)C1	CSC1[CH-]C(=O)N(O)C1	53.5
CSC1CC(=O)N([O])C1	CSC1CC(=O)N([O-])C1	42.9